Molecules relaxed and distorted, calculated positions (Å). Atoms in the order of the SMILES, hydrogens last

# C#CCC[C@@H](N)C(C)(C)C

1.863 eV higher:
27
positions
C 3.213 1.881 1.177
C 2.888 0.630 1.200
C 2.421 -0.708 1.250
C 0.863 -0.659 0.988
C 0.452 -0.223 -0.319
N 0.845 -1.236 -1.282
C -1.192 0.101 -0.398
C -1.939 -1.038 -0.008
C -1.432 0.404 -1.875
C -1.453 1.334 0.519
H 3.672 2.818 1.156
H 2.597 -1.116 2.187
H 2.811 -1.260 0.440
H 0.389 -1.663 1.304
H 0.385 -0.089 1.835
H 0.910 0.721 -0.600
H 0.710 -0.978 -2.213
H 0.276 -2.107 -1.187
H -1.834 -1.935 -0.615
H -3.050 -0.724 -0.067
H -1.863 -1.370 1.013
H -2.534 0.855 -1.899
H -1.365 -0.360 -2.547
H -0.799 1.308 -2.211
H -0.749 2.207 0.274
H -2.478 1.663 0.241
H -1.329 1.113 1.524

Relaxed:
27
positions
C 3.259 1.849 1.168
C 2.850 0.715 1.210
C 2.315 -0.645 1.253
C 0.795 -0.672 1.079
C 0.364 -0.220 -0.314
N 0.844 -1.230 -1.259
C -1.142 0.131 -0.416
C -2.026 -1.040 0.007
C -1.473 0.510 -1.860
C -1.450 1.341 0.467
H 3.635 2.841 1.133
H 2.588 -1.101 2.205
H 2.773 -1.235 0.459
H 0.448 -1.695 1.243
H 0.340 -0.048 1.847
H 0.910 0.700 -0.547
H 0.755 -0.908 -2.213
H 0.299 -2.078 -1.179
H -1.828 -1.932 -0.591
H -3.078 -0.786 -0.131
H -1.882 -1.295 1.057
H -2.506 0.853 -1.931
H -1.363 -0.337 -2.537
H -0.825 1.316 -2.210
H -0.781 2.172 0.235
H -2.474 1.678 0.299
H -1.349 1.113 1.527

# C#CCP(C)C

Relaxed:
15
positions
C -0.836 0.614 2.292
C -1.165 0.443 1.144
C -1.491 0.220 -0.256
P -0.050 -0.258 -1.337
C 1.135 1.064 -0.883
C 0.642 -1.635 -0.343
H -0.574 0.771 3.308
H -2.237 -0.570 -0.349
H -1.930 1.121 -0.689
H 2.100 0.838 -1.336
H 0.792 2.018 -1.281
H 1.256 1.150 0.198
H 0.798 -1.348 0.696
H 1.593 -1.935 -0.780
H -0.030 -2.491 -0.384

0.844 eV higher:
15
positions
C -0.836 0.614 2.292
C -1.165 0.443 1.144
C -1.491 0.220 -0.256
P -0.050 -0.258 -1.337
C 1.204 0.874 -0.802
C 0.642 -1.635 -0.343
H -0.574 0.771 3.308
H -2.237 -0.570 -0.349
H -1.930 1.121 -0.689
H 2.100 0.838 -1.336
H 0.792 2.018 -1.281
H 1.256 1.150 0.198
H 0.798 -1.348 0.696
H 1.593 -1.935 -0.780
H -0.030 -2.491 -0.384

# CC(=O)N[C@@H]1C(=O)NC(=O)[C@H]1c1ccc(N)cc1

1.003 eV higher:
31
positions
C -2.967 -2.020 2.609
C -2.234 -1.850 1.306
O -1.863 -2.791 0.624
N -2.002 -0.567 0.909
C -1.479 -0.316 -0.404
C -2.282 -1.020 -1.502
O -3.479 -1.115 -1.577
N -1.366 -1.461 -2.434
C -0.040 -1.320 -2.057
O 0.901 -1.617 -2.744
C -0.061 -0.589 -0.767
C 1.007 0.302 -0.398
C 1.192 1.351 -1.300
C 2.105 2.361 -1.048
C 2.868 2.351 0.122
N 3.749 3.397 0.405
C 2.691 1.305 1.027
C 1.772 0.296 0.764
H -2.519 -2.843 3.158
H -3.999 -2.285 2.384
H -2.956 -1.119 3.217
H -2.433 0.185 1.412
H -1.562 0.754 -0.598
H -1.638 -1.926 -3.286
H 0.170 -1.622 0.004
H 0.627 1.373 -2.225
H 2.235 3.163 -1.763
H 4.096 3.875 -0.409
H 4.497 3.150 1.029
H 3.275 1.281 1.939
H 1.655 -0.511 1.474

Relaxed:
31
positions
C -2.967 -2.020 2.609
C -2.234 -1.850 1.306
O -1.863 -2.791 0.624
N -2.002 -0.567 0.909
C -1.479 -0.316 -0.404
C -2.282 -1.020 -1.502
O -3.479 -1.115 -1.577
N -1.366 -1.461 -2.434
C -0.040 -1.320 -2.057
O 0.901 -1.617 -2.744
C -0.022 -0.761 -0.638
C 1.007 0.302 -0.398
C 1.192 1.351 -1.300
C 2.105 2.361 -1.048
C 2.868 2.351 0.122
N 3.749 3.397 0.405
C 2.691 1.305 1.027
C 1.772 0.296 0.764
H -2.519 -2.843 3.158
H -3.999 -2.285 2.384
H -2.956 -1.119 3.217
H -2.433 0.185 1.412
H -1.562 0.754 -0.598
H -1.638 -1.926 -3.286
H 0.170 -1.622 0.004
H 0.627 1.373 -2.225
H 2.235 3.163 -1.763
H 4.096 3.875 -0.409
H 4.497 3.150 1.029
H 3.275 1.281 1.939
H 1.655 -0.511 1.474